**Conformers (calculated, gas phase, atoms numbered as in the SMILES, hydrogens last, ±0.4 kJ/mol)**

CC(C)(C)[C@H](CO)CCC(=O)O

conformer: shape | ΔE (kJ/mol)
- 1: C1-C2-C5-C6 175°; C2-C5-C6-O7 158°; C5-C6-O7-H25 28°; C2-C5-C8-C9 -98°; C5-C8-C9-C10 -71°; hydrogen bond O7-H···O11 1.98 Å | 0.00
- 2: C1-C2-C5-C6 59°; C2-C5-C6-O7 -82°; C5-C6-O7-H25 179°; C2-C5-C8-C9 180°; C5-C8-C9-C10 64° | 6.29
- 3: C1-C2-C5-C6 -177°; C2-C5-C6-O7 -80°; C5-C6-O7-H25 -176°; C2-C5-C8-C9 -178°; C5-C8-C9-C10 56° | 6.33
- 4: C1-C2-C5-C6 174°; C2-C5-C6-O7 149°; C5-C6-O7-H25 -178°; C2-C5-C8-C9 -179°; C5-C8-C9-C10 177° | 8.64
- 5: C1-C2-C5-C6 -59°; C2-C5-C6-O7 -79°; C5-C6-O7-H25 -178°; C2-C5-C8-C9 -177°; C5-C8-C9-C10 169° | 11.61

CS(=O)(=O)c1ccnc2ncccc12

- 1: C1-S2-C5-C6 106° | 0.00
- 2: C1-S2-C5-C6 0° | 10.36

COC(=O)[C@]12CC[C@]1(B(O)O)S[C@H]1O[C@@H](C)[C@H](CN)C[C@]1(S)CN2

- 1: C1-O2-C3-O4 -5°; O2-C3-C5-C6 22°; C7-C8-B9-O10 71°; C8-B9-O10-H32 -172°; C8-B9-O11-H33 -21°; S12 on C13 equatorial; C16 on C15 equatorial; C18 on C17 equatorial; S22 on C21 axial; C23 on C21 equatorial; hydrogen bond N24-H···O10 2.28 Å | 0.00
- 2: C1-O2-C3-O4 -5°; O2-C3-C5-C6 22°; C7-C8-B9-O10 -91°; C8-B9-O10-H32 -21°; C8-B9-O11-H33 -172°; S12 on C13 equatorial; C16 on C15 equatorial; C18 on C17 equatorial; S22 on C21 axial; C23 on C21 equatorial; hydrogen bond N24-H···O11 2.26 Å | 2.05
- 3: C1-O2-C3-O4 0°; O2-C3-C5-C6 -91°; C7-C8-B9-O10 73°; C8-B9-O10-H32 -175°; C8-B9-O11-H33 -19°; S12 on C13 equatorial; C16 on C15 equatorial; C18 on C17 equatorial; S22 on C21 axial; C23 on C21 equatorial; hydrogen bond N24-H···O10 2.21 Å | 8.75
- 4: C1-O2-C3-O4 -1°; O2-C3-C5-C6 67°; C7-C8-B9-O10 82°; C8-B9-O10-H32 28°; C8-B9-O11-H33 -20°; S12 on C13 equatorial; C16 on C15 equatorial; C18 on C17 equatorial; S22 on C21 axial; C23 on C21 equatorial; hydrogen bond O10-H···N24 1.98 Å | 9.89
- 5: C1-O2-C3-O4 0°; O2-C3-C5-C6 -92°; C7-C8-B9-O10 -84°; C8-B9-O10-H32 -19°; C8-B9-O11-H33 29°; S12 on C13 equatorial; C16 on C15 equatorial; C18 on C17 equatorial; S22 on C21 axial; C23 on C21 equatorial; hydrogen bond O11-H···N24 2.02 Å | 10.87

COC(=O)[C@]12CC[C@]1(B(O)O)S[C@@H]1O[C@H](C)[C@H](CN)C[C@@]1(S)CN2

- 1: C1-O2-C3-O4 7°; O2-C3-C5-C6 -97°; C7-C8-B9-O10 -89°; C8-B9-O10-H32 -8°; C8-B9-O11-H33 14°; S12 on C13 equatorial; C16 on C15 equatorial; C18 on C17 axial; S22 on C21 axial; C23 on C21 equatorial; hydrogen bond O11-H···N24 2.07 Å | 0.00
- 2: C1-O2-C3-O4 7°; O2-C3-C5-C6 -99°; C7-C8-B9-O10 -103°; C8-B9-O10-H32 171°; C8-B9-O11-H33 -173°; S12 on C13 equatorial; C16 on C15 equatorial; C18 on C17 axial; S22 on C21 axial; C23 on C21 equatorial | 45.61
- 3: C1-O2-C3-O4 -6°; O2-C3-C5-C6 72°; C7-C8-B9-O10 73°; C8-B9-O10-H32 -173°; C8-B9-O11-H33 172°; S12 on C13 equatorial; C16 on C15 equatorial; C18 on C17 axial; S22 on C21 axial; C23 on C21 equatorial; hydrogen bond N24-H···O4 2.14 Å | 47.94
- 4: C1-O2-C3-O4 6°; O2-C3-C5-C6 -100°; C7-C8-B9-O10 -103°; C8-B9-O10-H32 171°; C8-B9-O11-H33 -173°; S12 on C13 equatorial; C16 on C15 equatorial; C18 on C17 axial; S22 on C21 axial; C23 on C21 equatorial | 58.39

COC(=O)[C@]12CC[C@@]1(B(O)O)S[C@H]1O[C@H](C)[C@H](CN)C[C@@]1(S)CN2

- 1: C1-O2-C3-O4 -3°; O2-C3-C5-C6 60°; C7-C8-B9-O10 35°; C8-B9-O10-H32 2°; C8-B9-O11-H33 -177°; S12 on C13 axial; C16 on C15 equatorial; C18 on C17 axial; S22 on C21 axial; C23 on C21 equatorial | 0.00
- 2: C1-O2-C3-O4 -1°; O2-C3-C5-C6 -53°; C7-C8-B9-O10 126°; C8-B9-O10-H32 0°; C8-B9-O11-H33 179°; S12 on C13 axial; C16 on C15 equatorial; C18 on C17 axial; S22 on C21 axial; C23 on C21 equatorial | 4.95
- 3: C1-O2-C3-O4 -1°; O2-C3-C5-C6 64°; C7-C8-B9-O10 26°; C8-B9-O10-H32 174°; C8-B9-O11-H33 -178°; S12 on C13 axial; C16 on C15 equatorial; C18 on C17 axial; S22 on C21 axial; C23 on C21 equatorial | 12.61
- 4: C1-O2-C3-O4 0°; O2-C3-C5-C6 -101°; C7-C8-B9-O10 25°; C8-B9-O10-H32 176°; C8-B9-O11-H33 180°; S12 on C13 axial; C16 on C15 equatorial; C18 on C17 axial; S22 on C21 axial; C23 on C21 equatorial | 18.46
- 5: C1-O2-C3-O4 0°; O2-C3-C5-C6 -93°; C7-C8-B9-O10 150°; C8-B9-O10-H32 -177°; C8-B9-O11-H33 -177°; S12 on C13 equatorial; C16 on C15 axial; C18 on C17 equatorial; S22 on C21 equatorial; C23 on C21 axial | 34.25

O=C(/C=C/Oc1ccccc1)CC1CCC1

- 1: O1-C2-C3-C4 0°; C3-C4-O5-C6 -165°; C4-O5-C6-C7 -148°; O1-C2-C12-C13 -3°; C2-C12-C13-C14 -175° | 0.00
- 2: O1-C2-C3-C4 -1°; C3-C4-O5-C6 -1°; C4-O5-C6-C7 -88°; O1-C2-C12-C13 -12°; C2-C12-C13-C14 -174° | 0.49
- 3: O1-C2-C3-C4 -179°; C3-C4-O5-C6 1°; C4-O5-C6-C7 87°; O1-C2-C12-C13 -5°; C2-C12-C13-C14 -175° | 2.42
- 4: O1-C2-C3-C4 3°; C3-C4-O5-C6 -163°; C4-O5-C6-C7 -146°; O1-C2-C12-C13 -91°; C2-C12-C13-C14 -72° | 3.09
- 5: O1-C2-C3-C4 1°; C3-C4-O5-C6 166°; C4-O5-C6-C7 -38°; O1-C2-C12-C13 0°; C2-C12-C13-C14 174° | 3.45